# Geometry of C#CC[C@@H](CCOC(C)=O)OC, C9H14O3 (computed, isolated molecules, Å, at the energy minimum)

Rotational constants (GHz): 1.084, 0.604, 0.468

26
C9H14O3
H -0.222 2.980 1.637
C -0.557 0.654 -2.575
C 2.660 -1.531 -0.720
C 0.189 -0.568 -2.286
O 1.295 -1.843 -0.547
H 2.897 -1.276 -1.756
C 0.432 -0.745 -0.783
H 2.955 -0.698 -0.077
H -1.599 -1.301 1.966
H 1.144 -0.534 -2.811
O -0.246 0.263 1.932
H 0.892 0.169 -0.390
H -1.224 -2.008 -0.349
C -1.170 1.675 -2.761
H 0.124 -1.708 1.752
H 0.134 2.365 3.247
C -0.655 2.498 2.513
C -1.223 1.173 2.101
C -0.858 -1.025 -0.040
H 3.226 -2.416 -0.443
H -0.354 -1.438 -2.659
H -1.448 3.123 2.909
H -1.612 -0.287 -0.313
H -1.715 2.568 -2.940
C -0.674 -1.031 1.463
O -2.392 0.941 1.927